# Electron affinities of radicals, calculated (isolated molecules, 298.15 K, ±0.5 kcal/mol)

radical                   anion                      electron affinity (kcal/mol)
CN(C=C[CH]C(=O)O)CC(=O)O  CN(C=C[CH-]C(=O)O)CC(=O)O  42.1
CN(C=CCC([O])=O)CC(=O)O   CN(C=CCC(=O)[O-])CC(=O)O   83.6
CN([CH]C(=O)O)C=CCC(=O)O  CN(C=CCC(=O)O)[CH-]C(=O)O  45.8